Computed geometry (isolated molecules, Å, at the energy minimum)

25
C8H15NO
C 1.27 0.41 -0.53
H -0.16 -1.32 -2.26
H 0.09 -0.77 0.75
H -0.56 2.23 0.46
C -1.25 0.40 -0.44
H -1.28 0.81 -1.46
H 0.99 -2.13 -1.17
C 1.91 1.17 0.60
H -2.22 0.45 2.07
H 1.32 0.88 -1.51
C -1.40 1.54 0.55
O -1.96 -2.98 -1.50
H 1.44 1.09 1.56
H -2.31 2.10 0.31
H 2.35 2.14 0.38
H 2.57 -0.95 0.64
N -1.40 1.02 1.92
C -1.03 -2.62 -0.81
C 0.04 -0.41 -0.28
H 3.48 0.09 -0.55
H -0.91 -3.01 0.22
C 2.58 -0.05 0.04
H -2.11 -0.26 -0.35
C 0.02 -1.62 -1.22
H -1.46 1.79 2.59

Structure: NCC[C@@H](CC=O)C1CC1